## Vibrations of Fc1ccc(CCC2CC2)cc1, C11H13F, calculated (isolated molecules, harmonic)

Harmonic vibrations (cm^-1): 33, 42, 68, 134, 163, 242, 316, 342, 390, 422, 427, 453, 489, 562, 646, 719, 733, 762, 792, 830, 834, 845, 846, 899, 919, 945, 959, 976, 1021, 1035, 1041, 1047, 1075, 1111, 1139, 1154, 1176, 1199, 1205, 1228, 1235, 1262, 1277, 1318, 1333, 1356, 1368, 1432, 1449, 1473, 1487, 1494, 1520, 1552, 1643, 1659, 3020, 3037, 3064, 3086, 3138, 3145, 3163, 3175, 3180, 3213, 3214, 3224, 3238
Zero-point energy: 132.9 kcal/mol
Entropy at 298.15 K (vibrations below 60 cm^-1 counted as 60): 433.5 J/(mol K)
Rotational constants (GHz): 2.076, 0.450, 0.420